Effects of one substituent, computed (isolated molecules, 298.15 K, ±3 kJ/mol)

Addition of hydrogen cyanide to the carbonyl group with C#N

substituent: molecule; product; reaction enthalpy (kJ/mol)
chloro: O=C(CCl)CCO; N#CC(O)(CCl)CCO; -54.3
dimethylamino: CN(C)CC(=O)CCO; CN(C)CC(O)(C#N)CCO; -54.2
methoxy: COCC(=O)CCO; COCC(O)(C#N)CCO; -53.4
amino: NCC(=O)CCO; N#CC(O)(CN)CCO; -53.3
vinyl: C=CCC(=O)CCO; C=CCC(O)(C#N)CCO; -52.1
acetamido: CC(=O)NCC(=O)CCO; CC(=O)NCC(O)(C#N)CCO; -50.8
methoxymethyl: COCCC(=O)CCO; COCCC(O)(C#N)CCO; -50.5
phenyl: O=C(CCO)Cc1ccccc1; N#CC(O)(CCO)Cc1ccccc1; -50.5
dihydroxyboryl: O=C(CCO)CB(O)O; N#CC(O)(CCO)CB(O)O; -50.1
methoxycarbonyl: COC(=O)CC(=O)CCO; COC(=O)CC(O)(C#N)CCO; -50.1
nitro: O=C(CCO)C[N+](=O)[O-]; N#CC(O)(CCO)C[N+](=O)[O-]; -49.6
hydroxy: O=C(CO)CCO; N#CC(O)(CO)CCO; -49.1
cyclobutyl: O=C(CCO)CC1CCC1; N#CC(O)(CCO)CC1CCC1; -48.1
2-hydroxyethyl: O=C(CCO)CCCO; N#CC(O)(CCO)CCCO; -47.7
propynyl: CC#CCC(=O)CCO; CC#CCC(O)(C#N)CCO; -44.5
methylthio: CSCC(=O)CCO; CSCC(O)(C#N)CCO; -44.1
benzyl: O=C(CCO)CCc1ccccc1; N#CC(O)(CCO)CCc1ccccc1; -42.5
cyclopropyl: O=C(CCO)CC1CC1; N#CC(O)(CCO)CC1CC1; -40.7
bromo: O=C(CBr)CCO; N#CC(O)(CBr)CCO; -40.1
methylsulfinyl: CS(=O)CC(=O)CCO; CS(=O)CC(O)(C#N)CCO; -39.8

Bond dissociation enthalpy

substituent: molecule; product; bond dissociation enthalpy (kJ/mol)
tert-butyl: CC(C)(C)c1cscc1Cc1ccccc1; CC(C)(C)c1[c]scc1Cc1ccccc1 + [H]; 486.0
acetyl: CC(=O)c1cscc1Cc1ccccc1; CC(=O)c1[c]scc1Cc1ccccc1 + [H]; 487.9
ethyl: CCc1cscc1Cc1ccccc1; CCc1[c]scc1Cc1ccccc1 + [H]; 490.5
dimethylamino: CN(C)c1cscc1Cc1ccccc1; CN(C)c1[c]scc1Cc1ccccc1 + [H]; 490.7
cyclopropyl: c1ccc(Cc2cscc2C2CC2)cc1; [c]1scc(Cc2ccccc2)c1C1CC1 + [H]; 491.1
aminomethyl: NCc1cscc1Cc1ccccc1; NCc1[c]scc1Cc1ccccc1 + [H]; 491.2
vinyl: C=Cc1cscc1Cc1ccccc1; C=Cc1[c]scc1Cc1ccccc1 + [H]; 491.6
formyl: O=Cc1cscc1Cc1ccccc1; O=Cc1[c]scc1Cc1ccccc1 + [H]; 492.9
methylthio: CSc1cscc1Cc1ccccc1; CSc1[c]scc1Cc1ccccc1 + [H]; 494.5
methoxycarbonyl: COC(=O)c1cscc1Cc1ccccc1; COC(=O)c1[c]scc1Cc1ccccc1 + [H]; 494.7
acetamido: CC(=O)Nc1cscc1Cc1ccccc1; CC(=O)Nc1[c]scc1Cc1ccccc1 + [H]; 494.8
carboxy: O=C(O)c1cscc1Cc1ccccc1; O=C(O)c1[c]scc1Cc1ccccc1 + [H]; 495.5
mercapto: Sc1cscc1Cc1ccccc1; Sc1[c]scc1Cc1ccccc1 + [H]; 495.8
trifluoromethyl: FC(F)(F)c1cscc1Cc1ccccc1; FC(F)(F)c1[c]scc1Cc1ccccc1 + [H]; 497.0
cyano: N#Cc1cscc1Cc1ccccc1; N#Cc1[c]scc1Cc1ccccc1 + [H]; 498.4
chloro: Clc1cscc1Cc1ccccc1; Clc1[c]scc1Cc1ccccc1 + [H]; 498.6
hydroxy: Oc1cscc1Cc1ccccc1; Oc1[c]scc1Cc1ccccc1 + [H]; 499.8
methylsulfonyl: CS(=O)(=O)c1cscc1Cc1ccccc1; CS(=O)(=O)c1[c]scc1Cc1ccccc1 + [H]; 500.6
fluoro: Fc1cscc1Cc1ccccc1; Fc1[c]scc1Cc1ccccc1 + [H]; 501.1
nitro: O=[N+]([O-])c1cscc1Cc1ccccc1; O=[N+]([O-])c1[c]scc1Cc1ccccc1 + [H]; 502.0

substituent: molecule; product; bond dissociation enthalpy (kJ/mol)
vinyl: C=CCCc1cccc(CO)c1; [CH2]C=C + [CH2]c1cccc(CO)c1; 263.6
ethynyl: C#CCCc1cccc(CO)c1; C#C[CH2] + [CH2]c1cccc(CO)c1; 279.0
phenyl: OCc1cccc(CCc2ccccc2)c1; [CH2]c1cccc(CO)c1 + [CH2]c1ccccc1; 283.8
formyl: O=CCCc1cccc(CO)c1; [CH2]C=O + [CH2]c1cccc(CO)c1; 296.8
cyano: N#CCCc1cccc(CO)c1; [CH2]C#N + [CH2]c1cccc(CO)c1; 298.2
mercapto: OCc1cccc(CCS)c1; [CH2]c1cccc(CO)c1 + [CH2]S; 302.1
methoxy: COCCc1cccc(CO)c1; [CH2]OC + [CH2]c1cccc(CO)c1; 313.1
cyclopropyl: OCc1cccc(CCC2CC2)c1; [CH2]c1cccc(CO)c1 + [CH2]C1CC1; 313.9
carbamoyl: NC(=O)CCc1cccc(CO)c1; [CH2]C(N)=O + [CH2]c1cccc(CO)c1; 314.8
hydroxy: OCCc1cccc(CO)c1; [CH2]O + [CH2]c1cccc(CO)c1; 316.6
methyl: CCCc1cccc(CO)c1; [CH2]C + [CH2]c1cccc(CO)c1; 321.8
tert-butyl: CC(C)(C)CCc1cccc(CO)c1; [CH2]C(C)(C)C + [CH2]c1cccc(CO)c1; 323.4
ethyl: CCCCc1cccc(CO)c1; [CH2]CC + [CH2]c1cccc(CO)c1; 323.5
isopropyl: CC(C)CCc1cccc(CO)c1; [CH2]C(C)C + [CH2]c1cccc(CO)c1; 324.2
H: CCc1cccc(CO)c1; [CH3] + [CH2]c1cccc(CO)c1; 324.8
acetoxy: CC(=O)OCCc1cccc(CO)c1; [CH2]OC(C)=O + [CH2]c1cccc(CO)c1; 326.0
hydroxymethyl: OCCCc1cccc(CO)c1; [CH2]CO + [CH2]c1cccc(CO)c1; 327.4
nitro: O=[N+]([O-])CCc1cccc(CO)c1; [CH2][N+](=O)[O-] + [CH2]c1cccc(CO)c1; 330.9
benzyl: OCc1cccc(CCCc2ccccc2)c1; [CH2]c1cccc(CO)c1 + [CH2]Cc1ccccc1; 334.5
trifluoromethyl: OCc1cccc(CCC(F)(F)F)c1; [CH2]c1cccc(CO)c1 + [CH2]C(F)(F)F; 336.7